**Conformers, computed (isolated molecules, atoms numbered as in the SMILES, hydrogens last, ±0.4 kJ/mol)**

**C[C@H]1[C@H](O)[C@](CO)(C(=O)C=O)N[C@@]2(C(C)(C)C)CC[C@]12C=O**

{"conformer": "1", "shape": "C2-C3-O4-H28 149°; C3-C5-C6-O7 -172°; C5-C6-O7-H31 -59°; C3-C5-C8-O9 -128°; C5-C8-C10-O11 -27°; hydrogen bond O4-H···O11 1.98 Å; hydrogen bond N12-H···O9 2.08 Å", "relative_energy_kj_per_mol": 0.0}
{"conformer": "2", "shape": "C2-C3-O4-H28 127°; C3-C5-C6-O7 -48°; C5-C6-O7-H31 -67°; C3-C5-C8-O9 -156°; C5-C8-C10-O11 73°; hydrogen bond O7-H···O11 1.93 Å; hydrogen bond N12-H···O9 2.12 Å", "relative_energy_kj_per_mol": 4.4}
{"conformer": "3", "shape": "C2-C3-O4-H28 151°; C3-C5-C6-O7 -168°; C5-C6-O7-H31 -62°; C3-C5-C8-O9 -125°; C5-C8-C10-O11 -34°; hydrogen bond O4-H···O11 1.96 Å; hydrogen bond N12-H···O9 2.09 Å", "relative_energy_kj_per_mol": 12.1}
{"conformer": "4", "shape": "C2-C3-O4-H28 69°; C3-C5-C6-O7 177°; C5-C6-O7-H31 -53°; C3-C5-C8-O9 -141°; C5-C8-C10-O11 -159°; hydrogen bond O7-H···N12 2.24 Å; hydrogen bond N12-H···O9 2.05 Å", "relative_energy_kj_per_mol": 18.5}

**C[C@H]1[C@H](O)[C@@](CO)(C(=O)C=O)N[C@@]2(C(C)(C)C)CC[C@]12C=O**

{"conformer": "1", "shape": "C2-C3-O4-H28 150°; C3-C5-C6-O7 -174°; C5-C6-O7-H31 44°; C3-C5-C8-O9 134°; C5-C8-C10-O11 -1°; hydrogen bond O7-H···N12 2.09 Å; hydrogen bond N12-H···O9 2.04 Å", "relative_energy_kj_per_mol": 0.0}
{"conformer": "2", "shape": "C2-C3-O4-H28 -57°; C3-C5-C6-O7 -161°; C5-C6-O7-H31 -62°; C3-C5-C8-O9 -25°; C5-C8-C10-O11 59°; hydrogen bond O7-H···O11 1.86 Å; hydrogen bond N12-H···O7 2.11 Å", "relative_energy_kj_per_mol": 13.7}
{"conformer": "3", "shape": "C2-C3-O4-H28 68°; C3-C5-C6-O7 81°; C5-C6-O7-H31 -73°; C3-C5-C8-O9 11°; C5-C8-C10-O11 -11°; hydrogen bond O7-H···O4 2.13 Å", "relative_energy_kj_per_mol": 18.6}
{"conformer": "4", "shape": "C2-C3-O4-H28 76°; C3-C5-C6-O7 70°; C5-C6-O7-H31 -67°; C3-C5-C8-O9 159°; C5-C8-C10-O11 -17°; hydrogen bond O7-H···O4 2.25 Å", "relative_energy_kj_per_mol": 20.6}

**COC[C@H]1C(=O)OC[C@H]1CCl**

{"conformer": "1", "shape": "C1-O2-C3-C4 172°; O2-C3-C4-C5 -60°; C8-C9-C10-Cl11 -175°", "relative_energy_kj_per_mol": 0.0}
{"conformer": "2", "shape": "C1-O2-C3-C4 -178°; O2-C3-C4-C5 -178°; C8-C9-C10-Cl11 -67°", "relative_energy_kj_per_mol": 1.1}
{"conformer": "3", "shape": "C1-O2-C3-C4 171°; O2-C3-C4-C5 -60°; C8-C9-C10-Cl11 -62°", "relative_energy_kj_per_mol": 1.9}
{"conformer": "4", "shape": "C1-O2-C3-C4 168°; O2-C3-C4-C5 -60°; C8-C9-C10-Cl11 -67°", "relative_energy_kj_per_mol": 5.8}
{"conformer": "5", "shape": "C1-O2-C3-C4 -178°; O2-C3-C4-C5 173°; C8-C9-C10-Cl11 -60°", "relative_energy_kj_per_mol": 6.1}

**COC[C@H]1C(=O)OC[C@@H]1CCl**

{"conformer": "1", "shape": "C1-O2-C3-C4 -179°; O2-C3-C4-C5 179°; C8-C9-C10-Cl11 61°", "relative_energy_kj_per_mol": 0.0}
{"conformer": "2", "shape": "C1-O2-C3-C4 175°; O2-C3-C4-C5 -63°; C8-C9-C10-Cl11 -179°", "relative_energy_kj_per_mol": 2.0}
{"conformer": "3", "shape": "C1-O2-C3-C4 175°; O2-C3-C4-C5 -64°; C8-C9-C10-Cl11 66°", "relative_energy_kj_per_mol": 3.0}
{"conformer": "4", "shape": "C1-O2-C3-C4 170°; O2-C3-C4-C5 -68°; C8-C9-C10-Cl11 61°", "relative_energy_kj_per_mol": 3.8}
{"conformer": "5", "shape": "C1-O2-C3-C4 -78°; O2-C3-C4-C5 -178°; C8-C9-C10-Cl11 -63°", "relative_energy_kj_per_mol": 4.5}

**COC(=O)[C@H]1CSC[C@H](OC(F)(F)F)C1**

{"conformer": "1", "shape": "C1-O2-C3-O4 0°; O2-C3-C5-C6 68°; C8-C9-O10-C11 103°; C9-O10-C11-F12 64°; C3 on C5 equatorial; O10 on C9 axial", "relative_energy_kj_per_mol": 0.0}
{"conformer": "2", "shape": "C1-O2-C3-O4 0°; O2-C3-C5-C6 164°; C8-C9-O10-C11 103°; C9-O10-C11-F12 -57°; C3 on C5 equatorial; O10 on C9 axial", "relative_energy_kj_per_mol": 1.1}
{"conformer": "3", "shape": "C1-O2-C3-O4 1°; O2-C3-C5-C6 80°; C8-C9-O10-C11 171°; C9-O10-C11-F12 78°; C3 on C5 equatorial; O10 on C9 axial", "relative_energy_kj_per_mol": 3.3}
{"conformer": "4", "shape": "C1-O2-C3-O4 0°; O2-C3-C5-C6 -74°; C8-C9-O10-C11 102°; C9-O10-C11-F12 -176°; C3 on C5 equatorial; O10 on C9 axial", "relative_energy_kj_per_mol": 5.3}
{"conformer": "5", "shape": "C1-O2-C3-O4 0°; O2-C3-C5-C6 -64°; C8-C9-O10-C11 128°; C9-O10-C11-F12 -62°; C3 on C5 equatorial; O10 on C9 axial", "relative_energy_kj_per_mol": 5.8}

**COC(=O)[C@H]1CSC[C@@H](OC(F)(F)F)C1**

{"conformer": "1", "shape": "C1-O2-C3-O4 0°; O2-C3-C5-C6 170°; C8-C9-O10-C11 -105°; C9-O10-C11-F12 178°; C3 on C5 equatorial; O10 on C9 equatorial", "relative_energy_kj_per_mol": 0.0}
{"conformer": "2", "shape": "C1-O2-C3-O4 -2°; O2-C3-C5-C6 163°; C8-C9-O10-C11 -103°; C9-O10-C11-F12 -63°; C3 on C5 equatorial; O10 on C9 equatorial", "relative_energy_kj_per_mol": 0.1}
{"conformer": "3", "shape": "C1-O2-C3-O4 -1°; O2-C3-C5-C6 170°; C8-C9-O10-C11 -112°; C9-O10-C11-F12 60°; C3 on C5 equatorial; O10 on C9 equatorial", "relative_energy_kj_per_mol": 0.2}
{"conformer": "4", "shape": "C1-O2-C3-O4 1°; O2-C3-C5-C6 -35°; C8-C9-O10-C11 -102°; C9-O10-C11-F12 -64°; C3 on C5 equatorial; O10 on C9 equatorial", "relative_energy_kj_per_mol": 4.1}
{"conformer": "5", "shape": "C1-O2-C3-O4 1°; O2-C3-C5-C6 -60°; C8-C9-O10-C11 -131°; C9-O10-C11-F12 -59°; C3 on C5 equatorial; O10 on C9 equatorial", "relative_energy_kj_per_mol": 4.5}